**Conformers, calculated (isolated molecules, atoms numbered as in the SMILES, hydrogens last, ±0.4 kJ/mol)**

C[Si](C)(C)COC(=S)CC1CCC1

conformer: shape | ΔE (kJ/mol)
1: C1-Si2-C5-O6 -60°; Si2-C5-O6-C7 -98°; C5-O6-C7-S8 0°; O6-C7-C9-C10 -91°; C7-C9-C10-C11 174° | 0.00
2: C1-Si2-C5-O6 -178°; Si2-C5-O6-C7 -174°; C5-O6-C7-S8 -1°; O6-C7-C9-C10 -85°; C7-C9-C10-C11 69° | 0.03
3: C1-Si2-C5-O6 -179°; Si2-C5-O6-C7 178°; C5-O6-C7-S8 1°; O6-C7-C9-C10 92°; C7-C9-C10-C11 -171° | 0.14
4: C1-Si2-C5-O6 177°; Si2-C5-O6-C7 -177°; C5-O6-C7-S8 -1°; O6-C7-C9-C10 -74°; C7-C9-C10-C11 -170° | 0.89
5: C1-Si2-C5-O6 -180°; Si2-C5-O6-C7 -175°; C5-O6-C7-S8 -1°; O6-C7-C9-C10 -99°; C7-C9-C10-C11 71° | 3.77

C/C(=C/c1ccccc1)CF

1: C2-C3-C4-C5 -141°; C1-C2-C10-F11 79° | 0.00
2: C2-C3-C4-C5 -42°; C1-C2-C10-F11 43° | 1.24
3: C2-C3-C4-C5 -37°; C1-C2-C10-F11 147° | 15.18

N#Cc1c(C(N)=O)cc(Cc2ccccn2)n1C(=O)O

1: C3-C4-C5-N6 1°; C4-C5-N6-H21 -179°; C8-C9-C10-C11 106°; C9-C10-C11-C12 -163°; C9-N17-C18-O19 -22° | 0.00
2: C3-C4-C5-N6 -1°; C4-C5-N6-H21 179°; C8-C9-C10-C11 -109°; C9-C10-C11-C12 174°; C9-N17-C18-O19 17° | 0.04
3: C3-C4-C5-N6 0°; C4-C5-N6-H21 179°; C8-C9-C10-C11 -104°; C9-C10-C11-C12 145°; C9-N17-C18-O19 -155° | 2.21
4: C3-C4-C5-N6 0°; C4-C5-N6-H21 179°; C8-C9-C10-C11 1°; C9-C10-C11-C12 -93°; C9-N17-C18-O19 -4° | 4.20